Electron affinities of radicals (computed, gas phase, 298.15 K, from a machine-learned potential, ±0.6 kcal/mol):

| radical | anion | electron affinity (kcal/mol) |
| --- | --- | --- |
| COC(=O)C1=Cc2cccc(Br)c2[N]1 | COC(=O)c1cc2cccc(Br)c2[n-]1 | 72.2 |